**Enthalpies of isomers of C11H8ClF3O2 (computed, gas phase, 298.15 K, machine-learned potential, ±0.3 kcal/mol)**

| isomer | enthalpy above the lowest of these (kcal/mol) |
| --- | --- |
| O=C[C@@H](/C=C\OC(F)(F)F)c1ccc(Cl)cc1 | 0.0 |
| O=C[C@@H](/C=C/OC(F)(F)F)c1ccc(Cl)cc1 | 0.8 |